## Calculated geometry and vibrations (gas phase, Å, at the energy minimum)

### OCC/C=C\C#C[C@@]1(O)[C@@H](CO)[C@@H]1OC(F)(F)F, C11H13F3O4

31
OCC/C=C\C#C[C@@]1(O)[C@@H](CO)[C@@H]1OC(F)(F)F
H 0.90 -1.23 3.66
C 0.99 0.14 -0.83
F -0.92 5.12 -1.76
C 0.82 -1.41 2.59
F -0.81 4.18 0.17
H 2.88 -2.23 2.58
O -0.33 -2.86 0.99
O -1.26 3.00 -1.67
H 1.34 2.11 -2.61
H 0.35 -3.52 2.83
C -0.09 -2.62 2.37
C 2.55 -1.23 0.78
H -1.58 -1.56 -1.71
C -0.57 4.02 -1.13
C -1.98 -0.65 -1.27
H -1.30 -1.43 0.37
C -0.97 1.74 -1.10
H 3.55 -1.47 0.42
C 1.72 -0.47 -0.09
C -1.31 0.55 -1.91
C 2.17 -1.65 2.00
C 0.14 0.91 -1.71
H 0.53 -2.89 0.55
H -1.06 -2.45 2.82
F 0.76 3.87 -1.26
H -1.12 1.68 -0.03
O 0.75 1.40 -2.87
H 0.35 -0.54 2.13
H -3.04 -0.61 -1.51
H -1.62 0.78 -2.92
O -1.82 -0.65 0.13

Vibrational wavenumbers, cm⁻¹: 28, 36, 42, 65, 88, 100, 108, 133, 149, 174, 193, 211, 220, 254, 286, 304, 318, 336, 360, 380, 411, 435, 447, 480, 528, 545, 573, 581, 620, 625, 669, 687, 695, 736, 763, 809, 857, 893, 903, 923, 957, 985, 1006, 1030, 1076, 1081, 1085, 1102, 1124, 1146, 1164, 1184, 1200, 1219, 1224, 1263, 1270, 1283, 1288, 1319, 1352, 1357, 1366, 1380, 1405, 1423, 1436, 1481, 1486, 1495, 1514, 1520, 1659, 2282, 3025, 3032, 3048, 3068, 3103, 3119, 3163, 3173, 3183, 3201, 3651, 3786, 3812
Zero-point energy: 6.416 eV
Entropy at 298.15 K (vibrations below 60 cm^-1 counted as 60): 575.9 J/(mol K)
Rotational constants (GHz): 0.706, 0.217, 0.206

### NCCNC(=O)C[SiH3], C4H12N2OSi

20
NCCNC(=O)C[SiH3]
C -0.05 -1.25 -0.25
C 1.19 2.04 -1.29
H -0.81 1.28 -1.55
N 0.28 0.06 -0.23
H 1.13 2.65 -2.19
H -2.53 -1.08 1.75
H 0.43 0.27 -2.28
H 0.48 0.53 0.63
H 0.08 3.32 -0.14
H -2.41 -3.28 0.78
H 1.67 3.43 0.14
N 0.93 2.78 -0.05
H 0.52 -2.89 0.96
H 0.52 -1.36 1.84
C -0.01 -1.95 1.09
Si -1.75 -2.33 1.68
H 2.20 1.63 -1.23
C 0.20 0.89 -1.41
O -0.38 -1.83 -1.27
H -1.67 -2.92 3.04

Vibrational wavenumbers, cm⁻¹: 15, 40, 86, 107, 134, 174, 236, 279, 303, 407, 507, 516, 543, 552, 661, 714, 808, 833, 860, 907, 927, 941, 965, 969, 1000, 1022, 1090, 1109, 1170, 1188, 1201, 1267, 1309, 1333, 1395, 1431, 1456, 1513, 1519, 1545, 1661, 1727, 2249, 2250, 2284, 3010, 3017, 3055, 3091, 3116, 3119, 3507, 3595, 3629
Zero-point energy: 4.485 eV
Entropy at 298.15 K (vibrations below 60 cm^-1 counted as 60): 426.9 J/(mol K)
Rotational constants (GHz): 3.387, 0.723, 0.644

### O=C(O)[C@@H](Cl)NO, C2H4ClNO3

11
O=C(O)[C@@H](Cl)NO
C -0.39 0.22 -0.02
O -1.56 -1.33 1.23
C 0.97 0.53 -0.61
H -1.44 -1.38 2.18
H -0.78 1.04 0.57
H 2.01 1.96 -1.19
H 0.07 -1.71 0.19
N -0.27 -0.95 0.77
O 1.77 -0.31 -0.91
Cl -1.51 0.07 -1.44
O 1.15 1.85 -0.77

Vibrational wavenumbers, cm⁻¹: 64, 137, 183, 190, 299, 360, 397, 507, 572, 660, 675, 794, 888, 953, 1056, 1167, 1207, 1277, 1302, 1396, 1426, 1504, 1828, 3165, 3507, 3767, 3825
Zero-point energy: 2.052 eV
Entropy at 298.15 K (vibrations below 60 cm^-1 counted as 60): 362.0 J/(mol K)
Rotational constants (GHz): 2.941, 1.690, 1.283